Computed reaction thermochemistry (isolated molecules, 298.15 K, machine-learned potential, ±3 kJ/mol):

| reaction | type | heat of reaction (kJ/mol) |
| --- | --- | --- |
| C#CCC=C=CC(F)F + chlorine, ClCl ⇌ C#CC(Cl)C=C=CC(F)F + hydrogen chloride, Cl | chlorination of a saturated carbon | -105.9 |
| C#CCC=C=CC(F)F + chlorine, ClCl ⇌ C#CCC=C=CC(F)(F)Cl + hydrogen chloride, Cl | chlorination of a saturated carbon | -119.5 |
| NC1CCCC(O)N1 + chlorine, ClCl ⇌ NC1CCC(Cl)C(O)N1 + hydrogen chloride, Cl | chlorination of a saturated carbon | -130.0 |
| NC1CCCC(O)N1 + chlorine, ClCl ⇌ NC1NC(O)CCC1Cl + hydrogen chloride, Cl | chlorination of a saturated carbon | -125.4 |
| O=C(O)c1cnsn1 + nitric acid, O[N+](=O)[O-] ⇌ O=C(O)c1nsnc1[N+](=O)[O-] + water, O | nitration of the aromatic ring with nitric acid | -71.9 |
| O=C(O)c1cnsn1 + methylamine, CN ⇌ CNC(=O)c1cnsn1 + water, O | condensation of the acid with methylamine | -48.6 |
| C=CCOCS(C)(=O)=O + water, O ⇌ CS(=O)(=O)COCCCO | addition of water to the C=C bond | -40.5 |
| C=CCOCS(C)(=O)=O + 1,3-butadiene, C=CC=C ⇌ CS(=O)(=O)COCC1CC=CCC1 | Diels-Alder reaction with 1,3-butadiene | -168.8 |
| CC(C)(C)N1CCCC1 + chlorine, ClCl ⇌ CC(C)(CCl)N1CCCC1 + hydrogen chloride, Cl | chlorination of a saturated carbon | -118.1 |
| CC(C)(C)N1CCCC1 + methane, C ⇌ ethane, CC + CC(C)N1CCCC1 | exchange of groups with methane | 13.7 |
| COC=CN(C)C + hydrogen chloride, Cl ⇌ COCC(Cl)N(C)C | addition of hydrogen chloride to the C=C bond | -68.0 |
| COC=CN(C)C + 1,3-butadiene, C=CC=C ⇌ COC1CC=CCC1N(C)C | Diels-Alder reaction with 1,3-butadiene | -151.6 |
| COC(=O)CC=COO + hydrogen bromide, Br ⇌ COC(=O)CC(Br)COO | addition of hydrogen bromide to the C=C bond | -79.5 |
| COC(=O)CC=COO + methane, C ⇌ C=COO + CCC(=O)OC | exchange of groups with methane | 16.8 |
| NCC1C=CC=CC1=O + chlorine, ClCl ⇌ NCC1(Cl)C=CC=CC1=O + hydrogen chloride, Cl | chlorination of a saturated carbon | -119.5 |
| NCC1C=CC=CC1=O + water, O ⇌ NCC1C=CC=CC1(O)O | hydration of the carbonyl group | -11.6 |